Deprotonation enthalpies, calculated (gas phase, 298.15 K, machine-learned potential, ±2 kJ/mol):

C=C(C)C(O)C(C)=O

ion formed: atom; deprotonation enthalpy (kJ/mol)
- C=C(C)[C-](O)C(C)=O: C; 1480
- C=C(C)C(O)C([CH2-])=O: C; 1486
- C=C(C)C([O-])C(C)=O: O; 1522

C=CCC(O)C(=O)CC

- C=CCC(O)C(=O)[CH-]C: C; 1485
- C=CC[C-](O)C(=O)CC: C; 1509
- C=CCC([O-])C(=O)CC: O; 1518

C=CCCC(=O)C(O)F

- C=CC[CH-]C(=O)C(O)F: C; 1445
- C=CCCC(=O)[C-](O)F: C; 1522

CC#CC(O)C(=O)CS

- CC#CC(O)C(=O)C[S-]: S; 1405
- CC#C[C-](O)C(=O)CS: C; 1424
- CC#CC(O)C(=O)[CH-]S: C; 1445
- CC#CC([O-])C(=O)CS: O; 1490

CC#CC(O)C(C)=O

- CC#C[C-](O)C(C)=O: C; 1460
- [CH2-]C(=O)C(O)C#CC: C; 1489
- CC#CC([O-])C(C)=O: O; 1519

CC(=O)C(N)O

- [CH2-]C(=O)C(N)O: C; 1495
- CC(=O)C(N)[O-]: O; 1516
- CC(=O)[C-](N)O: C; 1530
- CC(=O)C([NH-])O: N; 1580